## Acidities (calculated, isolated molecules, 298.15 K, machine-learned potential, ±2 kJ/mol)

### C=Cc1nc(N)co1

ion formed: atom; deprotonation enthalpy (kJ/mol)
C=Cc1nc([NH-])co1: N; 1538.6

### NCC1CCCC1c1ccccc1

[NH-]CC1CCCC1c1ccccc1: N; 1625.4

### CC(=O)Nc1ccc2cc(C(F)(F)F)oc2c1

CC(=O)[N-]c1ccc2cc(C(F)(F)F)oc2c1: N; 1423.3
[CH2-]C(=O)Nc1ccc2cc(C(F)(F)F)oc2c1: C; 1509.2

### CC(C)c1c[nH]c([N+](=O)[O-])n1

CC(C)c1c[n-]c([N+](=O)[O-])n1: N; 1378.0

### CC(C)Nc1ncc(NC(=O)NC2CCCC2)[nH]1

CC(C)Nc1ncc(NC(=O)NC2CCCC2)[n-]1: N; 1404.0
CC(C)Nc1ncc([N-]C(=O)NC2CCCC2)[nH]1: N; 1423.0
CC(C)Nc1ncc(NC(=O)[N-]C2CCCC2)[nH]1: N; 1440.1
CC(C)[N-]c1ncc(NC(=O)NC2CCCC2)[nH]1: N; 1511.9

### N#Cc1cnc(O)nc1

N#Cc1cnc([O-])nc1: O; 1359.2

### COC(=O)COC(=O)c1cccc(Cl)c1

COC(=O)[CH-]OC(=O)c1cccc(Cl)c1: C; 1503.1

### O=C(O)c1ccncc1C1CC1

O=C([O-])c1ccncc1C1CC1: O; 1395.6

### O=C(O)CCc1cccc(S)c1

O=C(O)CCc1cccc([S-])c1: S; 1412.6
O=C([O-])CCc1cccc(S)c1: O; 1419.7
O=C(O)[CH-]Cc1cccc(S)c1: C; 1509.2

### CC(N)C(=O)NCCl

CC(N)C(=O)[N-]CCl: N; 1449.7